Calculated positions (Å) and forces (eV/Å, ±0.009), a distorted molecule. Atoms in the order of the SMILES, hydrogens last

## C=CCCC(=O)/C=C(/O)[C@@H]1CO1

Energy above the relaxed shape: 0.349 eV

24
positions, forces
C 1.862 0.347 -3.812 0.215 -0.337 -1.826
C 1.413 0.697 -2.632 -0.100 -0.499 2.385
C 0.100 1.402 -2.369 0.394 -0.570 0.322
C -0.884 0.565 -1.556 -0.227 -0.585 -0.814
C -0.515 0.307 -0.150 1.893 0.152 1.412
O 0.484 0.853 0.354 -1.254 -0.484 -0.396
C -1.325 -0.674 0.591 0.687 0.856 -0.456
C -1.178 -0.869 1.900 -0.657 -0.828 1.792
O -1.940 -1.815 2.533 0.636 0.539 0.464
C -0.264 -0.160 2.840 1.199 -1.198 0.834
C 0.803 -0.967 3.569 -1.614 3.455 -0.010
O -0.421 -0.478 4.248 0.386 -0.647 -1.055
H 2.765 -0.241 -3.975 -0.217 0.271 0.248
H 1.306 0.613 -4.714 0.181 -0.024 0.202
H 1.983 0.339 -1.729 -0.682 0.642 -0.895
H 0.278 2.293 -1.790 0.159 0.510 0.060
H -0.377 1.662 -3.303 -0.015 0.161 -0.298
H -1.043 -0.428 -2.014 -0.085 0.386 -0.033
H -1.852 1.056 -1.512 -0.309 0.067 -0.226
H -2.031 -1.271 0.072 -0.556 -0.341 -0.371
H -1.740 -1.713 3.500 -0.197 -0.074 -0.916
H -0.069 0.862 2.640 0.214 0.608 -0.149
H 1.678 -0.398 3.886 -0.151 -0.493 -0.146
H 0.845 -1.993 3.412 0.101 -1.567 -0.129

Bond to hydrogen, length, relaxed length, force on H away from its neighbour:
C1–H13 1.090 1.081 -0.363
C1–H14 1.092 1.083 -0.265
C2–H15 1.126 1.082 -1.267
C3–H16 1.077 1.090 0.480
C3–H17 1.081 1.091 0.303
C4–H18 1.105 1.092 -0.321
C4–H19 1.086 1.095 0.296
C7–H20 1.060 1.081 0.744
O9–H21 0.993 0.972 -0.940
C10–H22 1.059 1.077 0.654
C11–H23 1.091 1.080 -0.421
C11–H24 1.039 1.081 1.571